Computed bonds broken and formed (isolated molecules, 298.15 K, bond dissociation enthalpies in kcal/mol, machine-learned potential, ±0.5 kcal/mol):

NC(=O)C(N)C(=O)NCO + N → NN + NC(C=O)C(=O)NCO; broken N-C in NC(=O)C(N)C(=O)NCO 106.0, N-H in N 107.2; formed N-N in NN 65.4, C-H in NC(C=O)C(=O)NCO 93.2; ΔH 213.2 - 158.6 = 54.6 kcal/mol